A relaxed molecule: calculated positions (Å); atoms in the order of the SMILES, hydrogens last

## CO/C(C[SiH3])=N\CS(C)(=O)=O

24
CO/C(C[SiH3])=N\CS(C)(=O)=O
C 2.311 1.416 1.325
O 1.781 0.776 0.168
C 0.464 0.884 -0.090
C -0.337 1.983 0.530
Si -2.114 1.938 -0.088
N -0.115 0.082 -0.895
C 0.647 -1.034 -1.389
S 0.410 -2.443 -0.305
C -1.324 -2.748 -0.423
O 0.695 -2.033 1.040
O 1.115 -3.550 -0.886
H 1.860 1.004 2.227
H 3.372 1.192 1.319
H 2.165 2.493 1.289
H 0.115 2.953 0.312
H -0.329 1.881 1.619
H -2.183 2.164 -1.539
H -2.778 0.678 0.286
H -2.821 3.047 0.591
H 1.729 -0.897 -1.413
H 0.291 -1.341 -2.371
H -1.563 -3.054 -1.437
H -1.853 -1.840 -0.145
H -1.535 -3.551 0.280

Double bonds: C3=N6, S8=O10, S8=O11

Angles: C1–O2–C3 119°, O2–C3–C4 120°, O2–C3–N6 121°, C4–C3–N6 119°, C3–C4–Si5 111°, C3–N6–C7 118°, N6–C7–S8 109°, C7–S8–C9 103°, C7–S8–O10 108°, C7–S8–O11 107°, C9–S8–O10 108°, C9–S8–O11 109°, O10–S8–O11 120°

C3=N6 Z: O2 and C7 on the same side